**Tautomeric equilibria (computed, isolated molecules, 298.15 K, from a machine-learned potential, ±2 kJ/mol)**

tautomer A: tautomer B, ΔH (A to B) (kJ/mol), ΔG (A to B) (kJ/mol)
C=COC(O)=Cc1ccc(OC)cc1: C=COC(=O)Cc1ccc(OC)cc1, -95, -94
C=COC(O)=Cc1ccc([N+](=O)[O-])cc1: C=COC(=O)Cc1ccc([N+](=O)[O-])cc1, -89, -90
C=COC(O)=Cc1ccccc1: C=COC(=O)Cc1ccccc1, -95, -95
C=COC(O)=Cc1ccco1: C=COC(=O)Cc1ccco1, -74, -75